Bond dissociation enthalpy by substituent (calculated, gas phase, 298.15 K, ±0.03 eV):

substituent: molecule; product; bond dissociation enthalpy (eV)
isopropenyl: C=C(C)OC(=O)CC(=O)O; C=C(C)OC(=O)C[C]=O + [OH]; 4.736
methoxymethyl: COCOC(=O)CC(=O)O; COCOC(=O)C[C]=O + [OH]; 4.736
oxiranyl: O=C(O)CC(=O)OC1CO1; O=[C]CC(=O)OC1CO1 + [OH]; 4.737
2-thienyl: O=C(O)CC(=O)Oc1cccs1; O=[C]CC(=O)Oc1cccs1 + [OH]; 4.738
2-furyl: O=C(O)CC(=O)Oc1ccco1; O=[C]CC(=O)Oc1ccco1 + [OH]; 4.738
vinyl: C=COC(=O)CC(=O)O; C=COC(=O)C[C]=O + [OH]; 4.739
chloro: O=C(O)CC(=O)OCl; O=[C]CC(=O)OCl + [OH]; 4.739
methylthio: CSOC(=O)CC(=O)O; CSOC(=O)C[C]=O + [OH]; 4.741
4-methylphenyl: Cc1ccc(OC(=O)CC(=O)O)cc1; Cc1ccc(OC(=O)C[C]=O)cc1 + [OH]; 4.742
dihydroxyboryl: O=C(O)CC(=O)OB(O)O; O=[C]CC(=O)OB(O)O + [OH]; 4.742
nitro: O=C(O)CC(=O)O[N+](=O)[O-]; O=[C]CC(=O)O[N+](=O)[O-] + [OH]; 4.743
silyl: O=C(O)CC(=O)O[SiH3]; O=[C]CC(=O)O[SiH3] + [OH]; 4.743
chloromethyl: O=C(O)CC(=O)OCCl; O=[C]CC(=O)OCCl + [OH]; 4.744
ethynyl: C#COC(=O)CC(=O)O; C#COC(=O)C[C]=O + [OH]; 4.744
phenyl: O=C(O)CC(=O)Oc1ccccc1; O=[C]CC(=O)Oc1ccccc1 + [OH]; 4.744
4-methoxyphenyl: COc1ccc(OC(=O)CC(=O)O)cc1; COc1ccc(OC(=O)C[C]=O)cc1 + [OH]; 4.744
cyclopropyl: O=C(O)CC(=O)OC1CC1; O=[C]CC(=O)OC1CC1 + [OH]; 4.745
methoxy: COOC(=O)CC(=O)O; COOC(=O)C[C]=O + [OH]; 4.746
amino: NOC(=O)CC(=O)O; NOC(=O)C[C]=O + [OH]; 4.746
fluoro: O=C(O)CC(=O)OF; O=[C]CC(=O)OF + [OH]; 4.746
4-aminophenyl: Nc1ccc(OC(=O)CC(=O)O)cc1; Nc1ccc(OC(=O)C[C]=O)cc1 + [OH]; 4.747
trifluoromethoxy: O=C(O)CC(=O)OOC(F)(F)F; O=[C]CC(=O)OOC(F)(F)F + [OH]; 4.750
carboxymethyl: O=C(O)COC(=O)CC(=O)O; O=[C]CC(=O)OCC(=O)O + [OH]; 4.750
trifluoromethyl: O=C(O)CC(=O)OC(F)(F)F; O=[C]CC(=O)OC(F)(F)F + [OH]; 4.750
cyanomethyl: N#CCOC(=O)CC(=O)O; N#CCOC(=O)C[C]=O + [OH]; 4.751
H: malonic acid, O=C(O)CC(=O)O; O=[C]CC(=O)O + [OH]; 4.752
4-pyridyl: O=C(O)CC(=O)Oc1ccncc1; O=[C]CC(=O)Oc1ccncc1 + [OH]; 4.752
difluoromethyl: O=C(O)CC(=O)OC(F)F; O=[C]CC(=O)OC(F)F + [OH]; 4.752
ethyl: CCOC(=O)CC(=O)O; CCOC(=O)C[C]=O + [OH]; 4.753
4-(trifluoromethyl)phenyl: O=C(O)CC(=O)Oc1ccc(C(F)(F)F)cc1; O=[C]CC(=O)Oc1ccc(C(F)(F)F)cc1 + [OH]; 4.754
acetyl: CC(=O)OC(=O)CC(=O)O; CC(=O)OC(=O)C[C]=O + [OH]; 4.755
cyclobutyl: O=C(O)CC(=O)OC1CCC1; O=[C]CC(=O)OC1CCC1 + [OH]; 4.756
carboxy: O=C(O)CC(=O)OC(=O)O; O=[C]CC(=O)OC(=O)O + [OH]; 4.758
methyl: COC(=O)CC(=O)O; COC(=O)C[C]=O + [OH]; 4.759
4-cyanophenyl: N#Cc1ccc(OC(=O)CC(=O)O)cc1; N#Cc1ccc(OC(=O)C[C]=O)cc1 + [OH]; 4.759
2-oxopropyl: CC(=O)COC(=O)CC(=O)O; CC(=O)COC(=O)C[C]=O + [OH]; 4.759
aminomethyl: NCOC(=O)CC(=O)O; NCOC(=O)C[C]=O + [OH]; 4.763
methylsulfonyl: CS(=O)(=O)OC(=O)CC(=O)O; CS(=O)(=O)OC(=O)C[C]=O + [OH]; 4.764
allyl: C=CCOC(=O)CC(=O)O; C=CCOC(=O)C[C]=O + [OH]; 4.764
benzyl: O=C(O)CC(=O)OCc1ccccc1; O=[C]CC(=O)OCc1ccccc1 + [OH]; 4.775

aminomethyl: NCC(F)NC(=O)c1ccccc1; NCC(F)NC(=O)c1c[c]ccc1 + [H]; 4.893
acetamido: CC(=O)NC(F)NC(=O)c1ccccc1; CC(=O)NC(F)NC(=O)c1c[c]ccc1 + [H]; 4.893
tert-butyl: CC(C)(C)C(F)NC(=O)c1ccccc1; CC(C)(C)C(F)NC(=O)c1c[c]ccc1 + [H]; 4.895
benzyl: O=C(NC(F)Cc1ccccc1)c1ccccc1; O=C(NC(F)Cc1ccccc1)c1c[c]ccc1 + [H]; 4.896
methyl: CC(F)NC(=O)c1ccccc1; CC(F)NC(=O)c1c[c]ccc1 + [H]; 4.897
dimethylamino: CN(C)C(F)NC(=O)c1ccccc1; CN(C)C(F)NC(=O)c1c[c]ccc1 + [H]; 4.897
ethyl: CCC(F)NC(=O)c1ccccc1; CCC(F)NC(=O)c1c[c]ccc1 + [H]; 4.897
phenyl: O=C(NC(F)c1ccccc1)c1ccccc1; O=C(NC(F)c1ccccc1)c1c[c]ccc1 + [H]; 4.897
cyclopropyl: O=C(NC(F)C1CC1)c1ccccc1; O=C(NC(F)C1CC1)c1c[c]ccc1 + [H]; 4.897
isopropyl: CC(C)C(F)NC(=O)c1ccccc1; CC(C)C(F)NC(=O)c1c[c]ccc1 + [H]; 4.897
carbamoyl: NC(=O)C(F)NC(=O)c1ccccc1; NC(=O)C(F)NC(=O)c1c[c]ccc1 + [H]; 4.898
acetyl: CC(=O)C(F)NC(=O)c1ccccc1; CC(=O)C(F)NC(=O)c1c[c]ccc1 + [H]; 4.898
amino: NC(F)NC(=O)c1ccccc1; NC(F)NC(=O)c1c[c]ccc1 + [H]; 4.898
methoxycarbonyl: COC(=O)C(F)NC(=O)c1ccccc1; COC(=O)C(F)NC(=O)c1c[c]ccc1 + [H]; 4.899
acetoxy: CC(=O)OC(F)NC(=O)c1ccccc1; CC(=O)OC(F)NC(=O)c1c[c]ccc1 + [H]; 4.899
vinyl: C=CC(F)NC(=O)c1ccccc1; C=CC(F)NC(=O)c1c[c]ccc1 + [H]; 4.899
H: O=C(NCF)c1ccccc1; O=C(NCF)c1c[c]ccc1 + [H]; 4.899
methoxy: COC(F)NC(=O)c1ccccc1; COC(F)NC(=O)c1c[c]ccc1 + [H]; 4.901
hydroxymethyl: O=C(NC(F)CO)c1ccccc1; O=C(NC(F)CO)c1c[c]ccc1 + [H]; 4.901
mercapto: O=C(NC(F)S)c1ccccc1; O=C(NC(F)S)c1c[c]ccc1 + [H]; 4.902
ethynyl: C#CC(F)NC(=O)c1ccccc1; C#CC(F)NC(=O)c1c[c]ccc1 + [H]; 4.902
carboxy: O=C(NC(F)C(=O)O)c1ccccc1; O=C(NC(F)C(=O)O)c1c[c]ccc1 + [H]; 4.903
methylthio: CSC(F)NC(=O)c1ccccc1; CSC(F)NC(=O)c1c[c]ccc1 + [H]; 4.903
formyl: O=CC(F)NC(=O)c1ccccc1; O=CC(F)NC(=O)c1c[c]ccc1 + [H]; 4.906
chloro: O=C(NC(F)Cl)c1ccccc1; O=C(NC(F)Cl)c1c[c]ccc1 + [H]; 4.906
fluoro: O=C(NC(F)F)c1ccccc1; O=C(NC(F)F)c1c[c]ccc1 + [H]; 4.906
bromo: O=C(NC(F)Br)c1ccccc1; O=C(NC(F)Br)c1c[c]ccc1 + [H]; 4.906
trifluoromethyl: O=C(NC(F)C(F)(F)F)c1ccccc1; O=C(NC(F)C(F)(F)F)c1c[c]ccc1 + [H]; 4.907
cyano: N#CC(F)NC(=O)c1ccccc1; N#CC(F)NC(=O)c1c[c]ccc1 + [H]; 4.910
nitro: O=C(NC(F)[N+](=O)[O-])c1ccccc1; O=C(NC(F)[N+](=O)[O-])c1c[c]ccc1 + [H]; 4.911
methylsulfonyl: CS(=O)(=O)C(F)NC(=O)c1ccccc1; CS(=O)(=O)C(F)NC(=O)c1c[c]ccc1 + [H]; 4.911
hydroxy: O=C(NC(O)F)c1ccccc1; O=C(NC(O)F)c1c[c]ccc1 + [H]; 4.914

isopropyl: CC(C)c1cccc(CCc2ccccc2)c1; CC(C)c1c[c]cc(CCc2ccccc2)c1 + [H]; 4.867
methyl: Cc1cccc(CCc2ccccc2)c1; Cc1c[c]cc(CCc2ccccc2)c1 + [H]; 4.869
amino: Nc1cccc(CCc2ccccc2)c1; Nc1c[c]cc(CCc2ccccc2)c1 + [H]; 4.870
methylthio: CSc1cccc(CCc2ccccc2)c1; CSc1c[c]cc(CCc2ccccc2)c1 + [H]; 4.875
hydroxymethyl: OCc1cccc(CCc2ccccc2)c1; OCc1c[c]cc(CCc2ccccc2)c1 + [H]; 4.875
dimethylphosphoryl: CP(C)(=O)c1cccc(CCc2ccccc2)c1; CP(C)(=O)c1c[c]cc(CCc2ccccc2)c1 + [H]; 4.877
vinyl: C=Cc1cccc(CCc2ccccc2)c1; C=Cc1c[c]cc(CCc2ccccc2)c1 + [H]; 4.877
H: c1ccc(CCc2ccccc2)cc1; [c]1cccc(CCc2ccccc2)c1 + [H]; 4.877
methylperoxy: COOc1cccc(CCc2ccccc2)c1; COOc1c[c]cc(CCc2ccccc2)c1 + [H]; 4.881
phosphono: O=P(O)(O)c1cccc(CCc2ccccc2)c1; O=P(O)(O)c1c[c]cc(CCc2ccccc2)c1 + [H]; 4.884
chloromethyl: ClCc1cccc(CCc2ccccc2)c1; ClCc1c[c]cc(CCc2ccccc2)c1 + [H]; 4.884
formyl: O=Cc1cccc(CCc2ccccc2)c1; O=Cc1c[c]cc(CCc2ccccc2)c1 + [H]; 4.886
acetoxy: CC(=O)Oc1cccc(CCc2ccccc2)c1; CC(=O)Oc1c[c]cc(CCc2ccccc2)c1 + [H]; 4.890
fluoro: Fc1cccc(CCc2ccccc2)c1; Fc1c[c]cc(CCc2ccccc2)c1 + [H]; 4.892
carboxy: O=C(O)c1cccc(CCc2ccccc2)c1; O=C(O)c1c[c]cc(CCc2ccccc2)c1 + [H]; 4.898
cyano: N#Cc1cccc(CCc2ccccc2)c1; N#Cc1c[c]cc(CCc2ccccc2)c1 + [H]; 4.907